**Reaction enthalpies from bond strengths (calculated, isolated molecules, 298.15 K, bond dissociation enthalpies in kJ/mol, ±1.9 kJ/mol)**

CS(=O)(=O)CCO + hydrogen bromide (Br) → CS(=O)(=O)C(Br)CO + hydrogen ([H][H]); broken C-H in CS(=O)(=O)CCO 423.2, Br-H in hydrogen bromide (Br) 364.7; formed C-Br in CS(=O)(=O)C(Br)CO 283.9, H-H in hydrogen ([H][H]) 435.4; ΔH 787.9 - 719.3 = 68.6 kJ/mol